**Reaction thermochemistry, calculated (isolated molecules, 298.15 K, from a machine-learned potential, ±0.7 kcal/mol)**

reaction,reaction enthalpy (kcal/mol),ΔG (kcal/mol)
NC(=O)C1CCNCC1 + C ⇌ CC1CCNCC1 + NC=O,7.4,5.8
NC(=O)C1CCNCC1 + O ⇌ N + O=C(O)C1CCNCC1,0.8,1.5
NC(=O)N1CCC(C(F)(F)F)CC1 + O ⇌ N + O=C(O)N1CCC(C(F)(F)F)CC1,-1.7,-1.8
NC(=O)N1CCC(C(F)(F)F)CC1 + ClCl ⇌ NC(=O)N1CCC(C(F)(F)F)C(Cl)C1 + Cl,-27.8,-26.9
NC(=O)N1CCC(C=O)CC1 + O ⇌ N + O=CC1CCN(C(=O)O)CC1,-1.6,-1.8
NC(=O)N1CCC(C=O)CC1 + C#N ⇌ N#CC(O)C1CCN(C(N)=O)CC1,-13.4,-2.5
NC(=O)N1CCC(CO)CC1 + ClCl ⇌ NC(=O)N1CCC(CO)C(Cl)C1 + Cl,-31.2,-30.8
NC(=O)N1CCC(CO)CC1 + C ⇌ CC1CCN(C(N)=O)CC1 + CO,5.2,3.3
NC(=O)N1CCC(Cl)CC1 + O ⇌ N + O=C(O)N1CCC(Cl)CC1,-1.3,-1.4
NC(=O)N1CCC(Cl)CC1 + ClCl ⇌ NC(=O)N1CCC(Cl)(Cl)CC1 + Cl,-28.9,-28.0
NC(=O)N1CCC(F)CC1 + ClCl ⇌ NC(=O)N1CCC(F)C(Cl)C1 + Cl,-29.0,-28.4
NC(=O)N1CCC(F)CC1 + ClCl ⇌ NC(=O)N1CCC(F)(Cl)CC1 + Cl,-32.8,-31.8
NC(=O)N1CCC(N)CC1 + O ⇌ N + NC1CCN(C(=O)O)CC1,-1.9,-2.0
NC(=O)N1CCC(N)CC1 + ClCl ⇌ NC(=O)N1CCC(N)CC1Cl + Cl,-34.4,-33.7
NC(=O)N1CCC(S)CC1 + O ⇌ N + O=C(O)N1CCC(S)CC1,-1.7,-1.7
NC(=O)N1CCC(S)CC1 + ClCl ⇌ NC(=O)N1CCC(S)C(Cl)C1 + Cl,-30.9,-30.2